Bonds broken and formed, computed (isolated molecules, 298.15 K, bond dissociation enthalpies in kJ/mol, from a machine-learned potential, ±2 kJ/mol)

CSc1ccc2c(F)c[nH]c2c1 + Cl (hydrogen chloride) -> CCl (chloromethane) + Fc1c[nH]c2cc(S)ccc12: ΔH 25.0 kJ/mol
  broken: C-S in CSc1ccc2c(F)c[nH]c2c1 270.4, Cl-H in Cl (hydrogen chloride) 431.1
  formed: C-Cl in CCl (chloromethane) 349.7, S-H in Fc1c[nH]c2cc(S)ccc12 326.8